## Reaction energies, calculated (isolated molecules, 298.15 K, ±0.7 kcal/mol)

| reaction | type | reaction enthalpy (kcal/mol) |
| --- | --- | --- |
| CN(C)C1CC(C(N)=O)CO1 + C ⇌ CC1COC(N(C)C)C1 + NC=O | exchange of groups with methane | 9.4 |
| CN(C)C1CC(C(N)=O)CO1 + ClCl ⇌ CN(CCl)C1CC(C(N)=O)CO1 + Cl | chlorination of a saturated carbon | -31.4 |
| CN(C)C1CC(C(N)=O)CO1 + ClCl ⇌ CN(C)C1OCC(C(N)=O)C1Cl + Cl | chlorination of a saturated carbon | -27.8 |
| CN(C)C1CC(C(N)=O)CO1 + O ⇌ CN(C)C1CC(C(=O)O)CO1 + N | hydrolysis of the C(=O)-N bond | 0.5 |
| NCc1cc(N)oc1O + ClCl ⇌ Nc1cc(C(N)Cl)c(O)o1 + Cl | chlorination of a saturated carbon | -34.3 |
| NCc1cc(N)oc1O + C ⇌ CN + Cc1cc(N)oc1O | exchange of groups with methane | 8.0 |
| NCc1cc(N)oc1O + O[N+](=O)[O-] ⇌ NCc1c(O)oc(N)c1[N+](=O)[O-] + O | nitration of the aromatic ring with nitric acid | -37.1 |
| NCc1cc(N)oc1O + ClCl ⇌ NCc1c(O)oc(N)c1Cl + Cl | chlorination of the aromatic ring | -28.3 |
| N#Cc1cnccc1C(F)(F)F + O[N+](=O)[O-] ⇌ N#Cc1cncc([N+](=O)[O-])c1C(F)(F)F + O | nitration of the aromatic ring with nitric acid | -16.4 |
| N#Cc1cnccc1C(F)(F)F + O[N+](=O)[O-] ⇌ N#Cc1cnc([N+](=O)[O-])cc1C(F)(F)F + O | nitration of the aromatic ring with nitric acid | -24.5 |
| N#Cc1cnccc1C(F)(F)F + O ⇌ NC(=O)c1cnccc1C(F)(F)F | addition of water to the C≡N bond | -17.9 |
| N#Cc1cnccc1C(F)(F)F + C ⇌ C#N + Cc1cnccc1C(F)(F)F | exchange of groups with methane | 3.6 |
| N#Cc1cnccc1C(F)(F)F + ClCl ⇌ N#Cc1c(C(F)(F)F)ccnc1Cl + Cl | chlorination of the aromatic ring | -27.8 |
| N#Cc1cnccc1C(F)(F)F + ClCl ⇌ N#Cc1cnc(Cl)cc1C(F)(F)F + Cl | chlorination of the aromatic ring | -29.2 |
| N#Cc1cnccc1C(F)(F)F + C ⇌ Cc1ccncc1C#N + FC(F)F | exchange of groups with methane | -2.0 |
| CC(=O)CC=CC(N)=O + ClCl ⇌ CC(=O)C(Cl)C=CC(N)=O + Cl | chlorination of a saturated carbon | -26.8 |
| CC(=O)CC=CC(N)=O + O ⇌ CC(=O)CC(O)CC(N)=O | addition of water to the C=C bond | -14.6 |
| CC(=O)CC=CC(N)=O + C ⇌ CC(C)=O + CC=CC(N)=O | exchange of groups with methane | 1.4 |
| CC(=O)CC=CC(N)=O + CN ⇌ CN=C(C)CC=CC(N)=O + O | imine formation with methylamine | -0.8 |
| CC(=O)CC=CC(N)=O + [H][H] ⇌ CC(O)CC=CC(N)=O | hydrogenation of the C=O bond | -15.7 |
| CC(=O)CC=CC(N)=O + O ⇌ CC(=O)CCC(O)C(N)=O | addition of water to the C=C bond | -14.4 |
| CC(=O)CC=CC(N)=O + ClCl ⇌ NC(=O)C=CCC(=O)CCl + Cl | chlorination of a saturated carbon | -25.6 |
| CC(=O)CC=CC(N)=O + [H][H] ⇌ CC(=O)CCCC(N)=O | hydrogenation of the C=C bond | -29.9 |